**Proton affinities, calculated (gas phase, 298.15 K, machine-learned potential, ±0.02 eV)**

COC(O)C=CCF

ion formed: atom | proton affinity (eV)
C[OH+]C(O)C=CCF: O | 8.482

CCc1cncc(N(C)C)c1

CCc1c[nH+]cc(N(C)C)c1: N | 10.240
CCc1cncc([NH+](C)C)c1: N | 9.613

COC(=O)CC#CCC(C)C

COC(=[OH+])CC#CCC(C)C: O | 8.890
C[OH+]C(=O)CC#CCC(C)C: O | 7.694

CC(=O)CCSCCO

CC(=[OH+])CCSCCO: O | 9.246
CC(=O)CCSCC[OH2+]: O | 9.180
CC(=O)CC[SH+]CCO: S | 8.876

COC(=O)c1cscc1F

COC(=[OH+])c1cscc1F: O | 8.879
C[OH+]C(=O)c1cscc1F: O | 7.981

C1CC2NCSCC2CS1

C1CC2[NH2+]CSCC2CS1: N | 9.604
C1CC2NC[SH+]CC2CS1: S | 8.804
C1NC2CC[SH+]CC2CS1: S | 8.717

NCC1C=CCC=C1

[NH3+]CC1C=CCC=C1: N | 9.781